Computed reaction enthalpies from bond strengths (gas phase, 298.15 K, bond dissociation enthalpies in kcal/mol, machine-learned potential, ±0.5 kcal/mol):

O=CC(CO)OP(=O)(O)O + Cl -> O=CCl + O=P(O)(O)OCCO; broken C-C in O=CC(CO)OP(=O)(O)O 83.8, Cl-H in Cl 103.0; formed C-Cl in O=CCl 82.9, C-H in O=P(O)(O)OCCO 99.7; ΔH 186.8 - 182.6 = 4.2 kcal/mol

O=CC(O)COP(=O)(O)O + Cl -> O=CC(O)Cl + COP(=O)(O)O; broken C-C in O=CC(O)COP(=O)(O)O 72.8, Cl-H in Cl 103.0; formed C-Cl in O=CC(O)Cl 65.2, C-H in COP(=O)(O)O 100.1; ΔH 175.8 - 165.3 = 10.5 kcal/mol